Computed electron affinities of radicals (gas phase, 298.15 K, machine-learned potential, ±0.5 kcal/mol):

radical: anion; electron affinity (kcal/mol)
- NC(Br)CC[S]: NC(Br)CC[S-]; 53.8
- CC(=Cc1ccc([NH])cc1)C(=O)O: CC(=Cc1ccc([NH-])cc1)C(=O)O; 55.1
- CC(=Cc1ccc(N)cc1)C([O])=O: CC(=Cc1ccc(N)cc1)C(=O)[O-]; 78.0
- [C]#CC1CCCOC(C#C)C1C: [C-]#CC1CCCOC(C#C)C1C; 73.1
- [C]#CC1OCCCC(C#C)C1C: [C-]#CC1OCCCC(C#C)C1C; 78.4
- [CH2]C(=O)OCC(=O)OCC1CC1: [CH2-]C(=O)OCC(=O)OCC1CC1; 46.2
- CC(=O)O[CH]C(=O)OCC1CC1: CC(=O)O[CH-]C(=O)OCC1CC1; 43.6